**Enthalpies of isomers, calculated (gas phase, 298.15 K, from a machine-learned potential, ±1.4 kJ/mol)**

C12H14S

| isomer | relative enthalpy (kJ/mol) |
| --- | --- |
| c1cc2c(c3c1CCC3)CSCC2 | 0.0 |
| c1ccc2c(c1)C[C@H]1CCC[C@H]1S2 | 0.6 |
| CS/C=C/[C@H]1C[C@@H]1c1ccccc1 | 170.2 |
| CC#CCSCc1ccc(C)cc1 | 181.0 |
| CC#CCSCCc1ccccc1 | 192.5 |
| C=C(/C=C/c1cccs1)C1CCC1 | 207.2 |

C10H13ClFN3O5

| isomer | relative enthalpy (kJ/mol) |
| --- | --- |
| COc1nc(NN(C(=O)O)/C(Cl)=C/OC(C)C)oc1F | 0.0 |
| COc1nc(NN(C(=O)O)/C(Cl)=C\OC(C)C)oc1F | 2.9 |

C20H38N2OSi

| isomer | relative enthalpy (kJ/mol) |
| --- | --- |
| C[Si](C)(C)[C@H]1CCC[C@H](NC(=O)[C@H]2CCNC[C@@H]3CCCC[C@@H]32)C1 | 0.0 |
| C[Si](C)(C)[C@H]1CCC[C@H](NC(=O)[C@@H]2CCNC[C@@H]3CCCC[C@@H]32)C1 | 4.0 |
| C[Si](C)(C)[C@H]1CCC[C@H](NC(=O)[C@@H]2CCNC[C@H]3CCCC[C@H]32)C1 | 10.7 |
| C[Si](C)(C)[C@H]1CCC[C@H](NC(=O)[C@H]2CCNC[C@H]3CCCC[C@H]32)C1 | 12.4 |

C12H21BrN6O3S

| isomer | relative enthalpy (kJ/mol) |
| --- | --- |
| CO[C@H]1O[C@H](C(C)(C)C)[C@@H](N)C[C@@]1(Br)NC(=O)Nc1nnsn1 | 0.0 |
| CO[C@H]1O[C@@H](C(C)(C)C)[C@H](N)C[C@]1(Br)NC(=O)Nc1nnsn1 | 1.3 |
| CO[C@H]1O[C@H](C(C)(C)C)[C@H](N)C[C@@]1(Br)NC(=O)Nc1nnsn1 | 1.7 |
| CO[C@H]1O[C@H](C(C)(C)C)[C@@H](N)C[C@]1(Br)NC(=O)Nc1nnsn1 | 23.5 |